# Calculated tautomers (gas phase, 298.15 K, ±0.02 eV)

| tautomer A | tautomer B | ΔH (A to B) (eV) | ΔG (A to B) (eV) |
| --- | --- | --- | --- |
| CC(C)(C)c1ncc(CO)[nH]1 | CC(C)(C)c1nc(CO)c[nH]1 | -0.042 | -0.035 |
| CC(C)(C)c1ncc(Cl)[nH]1 | CC(C)(C)c1nc(Cl)c[nH]1 | -0.077 | -0.071 |
| CC(C)(C)c1ncc(F)[nH]1 | CC(C)(C)c1nc(F)c[nH]1 | -0.196 | -0.189 |